# Reaction enthalpies from bond strengths (computed, gas phase, 298.15 K, bond dissociation enthalpies in kJ/mol, ±1.8 kJ/mol)

O=CCSCC1CC1 + hydrogen sulfide (S) → SCC1CC1 + O=CCS; broken C-S in O=CCSCC1CC1 308, S-H in hydrogen sulfide (S) 380; formed C-S in SCC1CC1 303, S-H in O=CCS 366; ΔH 688 - 669 = 19 kJ/mol

O=CCSCCl + water (O) → formic acid (O=CO) + CSCCl; broken C-C in O=CCSCCl 322, O-H in water (O) 496; formed C-O in formic acid (O=CO) 457, C-H in CSCCl 399; ΔH 818 - 856 = -38 kJ/mol

O=CCSCS + hydrogen ([H][H]) → acetaldehyde (CC=O) + SCS; broken C-S in O=CCSCS 283, H-H in hydrogen ([H][H]) 435; formed C-H in acetaldehyde (CC=O) 399, S-H in SCS 362; ΔH 718 - 761 = -43 kJ/mol